Conformers, calculated (isolated molecules, atoms numbered as in the SMILES, hydrogens last, ±0.1 kcal/mol):

C=C[C@H](CO)OC(=O)CP(C)C:

conformer,shape,ΔE (kcal/mol)
1,C1-C2-C3-C4 -110°; C2-C3-C4-O5 -172°; C3-C4-O5-H19 -34°; C2-C3-O6-C7 -149°; C3-O6-C7-O8 -3°; hydrogen bond O5-H···O8 2.13 Å,0.00
2,C1-C2-C3-C4 -112°; C2-C3-C4-O5 -172°; C3-C4-O5-H19 -34°; C2-C3-O6-C7 -148°; C3-O6-C7-O8 -3°; hydrogen bond O5-H···O8 2.15 Å,0.01
3,C1-C2-C3-C4 115°; C2-C3-C4-O5 145°; C3-C4-O5-H19 47°; C2-C3-O6-C7 -169°; C3-O6-C7-O8 -2°; hydrogen bond O5-H···O8 1.91 Å,1.20
4,C1-C2-C3-C4 -128°; C2-C3-C4-O5 174°; C3-C4-O5-H19 176°; C2-C3-O6-C7 -89°; C3-O6-C7-O8 -1°,1.55
5,C1-C2-C3-C4 -127°; C2-C3-C4-O5 172°; C3-C4-O5-H19 173°; C2-C3-O6-C7 -90°; C3-O6-C7-O8 0°,1.79

C=C[C@H](CO)OC(=O)Cc1ccc(F)cc1:

conformer,shape,ΔE (kcal/mol)
1,C1-C2-C3-C4 -125°; C2-C3-C4-O5 -180°; C3-C4-O5-H23 56°; C2-C3-O6-C7 -91°; C3-O6-C7-O8 5°,0.00
2,C1-C2-C3-C4 -132°; C2-C3-C4-O5 -58°; C3-C4-O5-H23 -57°; C2-C3-O6-C7 -80°; C3-O6-C7-O8 -5°,1.11
3,C1-C2-C3-C4 -119°; C2-C3-C4-O5 149°; C3-C4-O5-H23 47°; C2-C3-O6-C7 -167°; C3-O6-C7-O8 -8°; hydrogen bond O5-H···O8 1.90 Å,1.25
4,C1-C2-C3-C4 -115°; C2-C3-C4-O5 142°; C3-C4-O5-H23 53°; C2-C3-O6-C7 -173°; C3-O6-C7-O8 1°; hydrogen bond O5-H···O8 1.93 Å,1.26
5,C1-C2-C3-C4 -126°; C2-C3-C4-O5 -180°; C3-C4-O5-H23 58°; C2-C3-O6-C7 -82°; C3-O6-C7-O8 -3°,1.35